Bonds broken and formed, calculated (gas phase, 298.15 K, bond dissociation enthalpies in kJ/mol, machine-learned potential, ±1.9 kJ/mol):

CC(C)C1CCOC1 + [H][H] -> CCC1CCOC1 + C
Broken: C-C in CC(C)C1CCOC1 370, H-H in [H][H] 435
Formed: C-H in CCC1CCOC1 413, C-H in C 438
ΔH = 805 - 851 = -46 kJ/mol